**Enthalpies of isomers (calculated, isolated molecules, 298.15 K, ±0.9 kJ/mol)**

C9H15N:

isomer	relative enthalpy (kJ/mol)
C=CC/N=C\C=C/C(C)C	21
C=CC/N=C\C=C\C(C)C	12
C=CC/N=C/C=C\C(C)C	7
C=CC/N=C/C=C/C(C)C	0

C7H7BrO2:

isomer	relative enthalpy (kJ/mol)
C#CCCOC(=O)/C=C\Br	12
C#CCCOC(=O)/C=C/Br	0

C5H9NO3S3:

isomer	relative enthalpy (kJ/mol)
CC(=O)CS[C@H]1S[C@H]1S(N)(=O)=O	8
CC(=O)CS[C@H]1S[C@@H]1S(N)(=O)=O	0

C12H17N3O5S3:

isomer	relative enthalpy (kJ/mol)
Nc1ccc(NO)c(C[C@H]2CCS[C@@H](C(=O)O)S2)c1S(N)(=O)=O	3
Nc1ccc(NO)c(C[C@H]2CCS[C@H](C(=O)O)S2)c1S(N)(=O)=O	0